**Geometry (computed, gas phase, Å, at the energy minimum)**

CC(=O)O[C@@H]1CO[C@@H](F)C1, C6H9FO3

Rotational constants (GHz): 3.666, 0.699, 0.674

19
C6H9FO3
C 0.3968 -0.2420 0.5712
H -0.0653 0.8623 -3.2245
H -2.1410 1.1212 2.1871
H -0.5201 -2.0737 1.2547
O -1.8740 -0.5132 1.0506
H -0.9780 -1.6386 -0.4083
H 0.6476 0.7078 2.5263
C 0.9643 0.6367 -2.9544
H 1.4740 1.5812 -2.7781
C -1.4198 0.3224 2.0450
C -0.7435 -1.2492 0.5760
H 1.3613 -0.7134 0.7334
O 0.4418 0.4840 -0.6708
O 1.3958 -1.3184 -1.6151
H 0.0001 1.7601 1.2592
C 0.9775 -0.1930 -1.7070
C -0.0069 0.7503 1.6606
F -1.3582 -0.3746 3.2496
H 1.4475 0.0900 -3.7556

CC(=O)O[C@@H]1CO[C@H](F)C1, C6H9FO3

Rotational constants (GHz): 2.671, 0.858, 0.772

19
C6H9FO3
C -0.0935 0.0502 -1.6222
H 3.1114 -0.1439 -1.6005
H -3.1303 -0.8845 2.2065
C -1.6436 -0.0539 0.9425
H 2.0503 0.6847 0.8042
H -0.6532 -0.8680 -1.4527
O 1.1929 -0.2558 -2.1783
C 2.1225 -0.2509 -1.1648
C 1.6858 0.8371 -0.2066
O -0.3029 0.0028 0.8288
H -0.3108 1.7434 -0.2591
H -0.6238 0.6692 -2.3390
F 2.1076 -1.4704 -0.4984
H -1.6345 -0.3947 3.0413
C -2.0489 -0.8497 2.1445
C 0.1669 0.7687 -0.2916
H 2.0384 1.7963 -0.5810
H -1.6423 -1.8558 2.0669
O -2.3920 0.4751 0.1598

FC(F)[C@@H]1C[N@]1OC(F)(F)F, C4H4F5NO

Rotational constants (GHz): 2.162, 0.622, 0.554

15
C4H4F5NO
H -0.9316 1.7842 1.5888
N -0.8316 0.2535 0.0835
F 2.4307 1.8276 -0.4842
H -0.1676 2.0556 -0.8558
F -0.6206 -3.1627 -0.0148
F -1.7659 -1.8448 -1.2757
C -0.2468 1.0771 1.1480
F 1.5878 0.4452 -1.9484
H 1.9443 -0.0575 -0.0590
C 0.2041 1.2399 -0.2515
C -1.2040 -1.9792 -0.0847
C 1.5746 0.7839 -0.6377
H 0.4191 0.5594 1.8226
F -2.1666 -1.9207 0.8281
O -0.2258 -1.0616 0.1409

CC(C)(C)c1ccc(Cc2ccccc2)cc1, C17H20

Rotational constants (GHz): 1.189, 0.201, 0.196

37
C17H20
H 4.6129 -2.1013 -1.0293
H 0.0805 0.4021 2.0447
H 2.1554 -3.0586 -2.5471
H 2.5882 0.6648 -2.5169
H -1.9716 -1.7916 -0.9917
H 3.4089 0.7526 -0.9583
C -3.2681 3.1285 0.5559
H -3.1988 -0.9994 0.8322
C -2.9531 1.5263 2.7979
H 3.5271 -2.1729 -3.2117
C -3.4561 3.6721 1.8243
H 3.8184 -1.3995 0.3804
C 1.3398 -1.0515 -0.7677
H -3.3877 3.7488 -0.3213
C -1.0590 -1.3789 -0.5796
C 0.0905 -0.1591 1.1185
C -2.9238 1.7912 0.4144
C -2.7664 0.9725 1.5346
C 3.6495 -1.9633 -0.5361
C 1.2838 -0.3419 0.4399
H 4.2215 0.0091 -2.3372
C 2.6777 -1.2378 -1.4734
C 2.5450 -2.0611 -2.7519
C 3.2575 0.1322 -1.8409
H 0.1288 -2.1117 -2.1926
H -3.4359 3.2821 3.9339
H -2.7654 1.3749 -0.5725
H 3.2596 -2.9440 -0.2624
H 2.1893 0.0764 0.8592
C -3.2956 2.8683 2.9450
H 1.8906 -1.5761 -3.4767
C -2.3997 -0.4822 1.3668
H -2.8305 0.9036 3.6751
H -2.3301 -0.9450 2.3529
C -1.1049 -0.6823 0.6198
C 0.1435 -1.5612 -1.2637
H -3.7218 4.7137 1.9356